Relaxed molecules: calculated positions (Å); atoms in the order of the SMILES, hydrogens last

**C=CO[C@H](/C=C\C(C)=O)C1CC1**

C1: at (0.500, 2.787, 0.481)
C2: at (0.097, 2.752, -0.790)
O3: at (-0.354, 1.689, -1.500)
C4: at (-0.379, 0.431, -0.818)
C5: at (1.018, -0.119, -0.774)
C6: at (1.634, -0.755, 0.230)
C7: at (1.078, -0.988, 1.585)
C8: at (2.064, -1.480, 2.612)
O9: at (-0.090, -0.792, 1.870)
C10: at (-1.272, -0.478, -1.610)
C11: at (-2.752, -0.392, -1.389)
C12: at (-1.986, -1.582, -0.883)
H13: at (0.809, 3.737, 0.888)
H14: at (0.525, 1.924, 1.128)
H15: at (0.086, 3.639, -1.406)
H16: at (-0.791, 0.557, 0.182)
H17: at (1.564, 0.020, -1.702)
H18: at (2.652, -1.093, 0.074)
H19: at (2.885, -0.769, 2.712)
H20: at (1.569, -1.615, 3.567)
H21: at (2.497, -2.425, 2.281)
H22: at (-0.933, -0.682, -2.617)
H23: at (-3.396, -0.523, -2.244)
H24: at (-3.098, 0.328, -0.660)
H25: at (-2.110, -2.521, -1.399)
H26: at (-1.817, -1.655, 0.181)

Bonds of each atom but hydrogen, with their lengths:
C1: C2 1.334, H13 1.079, H14 1.079
C2: C1 1.334, O3 1.356, H15 1.080
O3: C2 1.356, C4 1.431
C4: O3 1.431, C5 1.502, C10 1.500, H16 1.089
C5: C4 1.502, C6 1.339, H17 1.086
C6: C5 1.339, C7 1.483, H18 1.084
C7: C6 1.483, C8 1.506, O9 1.218
C8: C7 1.506, H19 1.091, H20 1.084, H21 1.091
O9: C7 1.218
C10: C4 1.500, C11 1.499, C12 1.502, H22 1.082
C11: C10 1.499, C12 1.503, H23 1.078, H24 1.081
C12: C10 1.502, C11 1.503, H25 1.079, H26 1.080

C4 [C@H]: H16, C5, C10 anticlockwise seen from O3
C5=C6 Z: C4 and C7 on the same side

**COC1CCN([N+](=O)[O-])CC1**

C1: at (0.184, 0.147, 2.890)
O2: at (0.391, 0.683, 1.602)
C3: at (-0.766, 0.663, 0.785)
C4: at (-1.113, -0.743, 0.310)
C5: at (-0.001, -1.333, -0.540)
N6: at (0.284, -0.423, -1.651)
N7: at (1.100, -0.973, -2.633)
O8: at (1.700, -0.198, -3.359)
O9: at (1.115, -2.190, -2.730)
C10: at (0.645, 0.945, -1.276)
C11: at (-0.464, 1.535, -0.420)
H12: at (1.085, 0.342, 3.463)
H13: at (0.009, -0.931, 2.866)
H14: at (-0.666, 0.630, 3.383)
H15: at (-1.609, 1.083, 1.346)
H16: at (-2.034, -0.693, -0.275)
H17: at (-1.302, -1.407, 1.153)
H18: at (-0.298, -2.289, -0.952)
H19: at (0.903, -1.478, 0.061)
H20: at (1.591, 0.945, -0.729)
H21: at (0.771, 1.521, -2.185)
H22: at (-1.369, 1.639, -1.019)
H23: at (-0.157, 2.525, -0.086)

Bonds of each atom but hydrogen, with their lengths:
C1: O2 1.410, H12 1.085, H13 1.092, H14 1.095
O2: C1 1.410, C3 1.417
C3: O2 1.417, C4 1.524, C11 1.518, H15 1.096
C4: C3 1.524, C5 1.519, H16 1.092, H17 1.090
C5: C4 1.519, N6 1.464, H18 1.083, H19 1.095
N6: C5 1.464, N7 1.390, C10 1.464
N7: N6 1.390, O8 1.220, O9 1.221
O8: N7 1.220
O9: N7 1.221
C10: N6 1.464, C11 1.520, H20 1.093, H21 1.083
C11: C3 1.518, C10 1.520, H22 1.090, H23 1.089

**CC(=O)O[C@H](Cc1cccs1)C(C)=O**

C1: at (-3.137, -1.039, -2.832)
C2: at (-2.483, -0.653, -1.543)
O3: at (-2.990, -0.700, -0.450)
O4: at (-1.221, -0.227, -1.741)
C5: at (-0.530, 0.134, -0.544)
C6: at (0.854, 0.594, -0.989)
C7: at (1.707, 1.001, 0.170)
C8: at (2.677, 0.267, 0.794)
C9: at (3.221, 0.918, 1.937)
C10: at (2.650, 2.136, 2.161)
S11: at (1.457, 2.498, 0.985)
C12: at (-0.407, -1.075, 0.395)
C13: at (-0.620, -0.818, 1.856)
O14: at (-0.121, -2.156, -0.063)
H15: at (-4.138, -1.402, -2.632)
H16: at (-3.175, -0.179, -3.496)
H17: at (-2.545, -1.811, -3.319)
H18: at (-1.072, 0.936, -0.042)
H19: at (0.733, 1.411, -1.702)
H20: at (1.330, -0.239, -1.507)
H21: at (2.979, -0.711, 0.448)
H22: at (3.999, 0.503, 2.557)
H23: at (2.874, 2.844, 2.941)
H24: at (0.008, 0.011, 2.186)
H25: at (-0.392, -1.714, 2.425)
H26: at (-1.661, -0.530, 2.005)

Bonds of each atom but hydrogen, with their lengths:
C1: C2 1.496, H15 1.083, H16 1.087, H17 1.088
C2: C1 1.496, O3 1.206, O4 1.347
O3: C2 1.206
O4: C2 1.347, C5 1.428
C5: O4 1.428, C6 1.525, C12 1.536, H18 1.090
C6: C5 1.525, C7 1.496, H19 1.091, H20 1.090
C7: C6 1.496, C8 1.367, S11 1.723
C8: C7 1.367, C9 1.423, H21 1.080
C9: C8 1.423, C10 1.364, H22 1.078
C10: C9 1.364, S11 1.714, H23 1.077
S11: C7 1.723, C10 1.714
C12: C5 1.536, C13 1.499, O14 1.208
C13: C12 1.499, H24 1.091, H25 1.086, H26 1.090
O14: C12 1.208

C5 [C@H]: H18, C6, C12 anticlockwise seen from O4